# Bond dissociation enthalpy by substituent (computed, isolated molecules, 298.15 K, machine-learned potential, ±2 kJ/mol)

substituent: molecule; product; bond dissociation enthalpy (kJ/mol)
benzyl: NC(CCc1ccccc1)C[N+](=O)[O-]; [NH]C(CCc1ccccc1)C[N+](=O)[O-] + [H]; 423
mercapto: NC(CS)C[N+](=O)[O-]; [NH]C(CS)C[N+](=O)[O-] + [H]; 424
isopropyl: CC(C)CC(N)C[N+](=O)[O-]; CC(C)CC([NH])C[N+](=O)[O-] + [H]; 426
carbamoyl: NC(=O)CC(N)C[N+](=O)[O-]; [NH]C(CC(N)=O)C[N+](=O)[O-] + [H]; 428
chloro: NC(CCl)C[N+](=O)[O-]; [NH]C(CCl)C[N+](=O)[O-] + [H]; 433